## Electron affinities of radicals, calculated (isolated molecules, 298.15 K, ±1.9 kJ/mol)

| radical | anion | electron affinity (kJ/mol) |
| --- | --- | --- |
| [CH2]C(=O)C(N)CS | [CH2-]C(=O)C(N)CS | 209.6 |
| CC(=O)[C](N)CS | CC(=O)[C-](N)CS | 137.1 |
| CC(=O)C(N)C[S] | CC(=O)C(N)C[S-] | 246.8 |
| [CH2]C(=O)CC(C)N | [CH2-]C(=O)CC(C)N | 194.4 |
| CC(=O)[CH]C(C)N | CC(=O)[CH-]C(C)N | 187.3 |
| CC(=O)CC(C)[NH] | CC(=O)CC(C)[NH-] | 120.0 |
| [CH2]C(=O)CC(N)CCO | [CH2-]C(=O)CC(N)CCO | 227.8 |
| CC(=O)[CH]C(N)CCO | CC(=O)[CH-]C(N)CCO | 226.0 |
| CC(=O)CC([NH])CCO | CC(=O)CC([NH-])CCO | 181.1 |
| CC(=O)CC(N)CC[O] | CC(=O)CC(N)CC[O-] | 224.3 |
| [CH2]C(=O)CC(N)CO | [CH2-]C(=O)CC(N)CO | 225.5 |
| CC(=O)[CH]C(N)CO | CC(=O)[CH-]C(N)CO | 223.0 |
| CC(=O)CC([NH])CO | CC(=O)CC([NH-])CO | 156.1 |
| CC(=O)CC(N)C[O] | CC(=O)CC(N)C[O-] | 233.8 |
| [CH2]C(=O)CC(N)CS | [CH2-]C(=O)CC(N)CS | 216.0 |
| CC(=O)[CH]C(N)CS | CC(=O)[CH-]C(N)CS | 204.4 |
| CC(=O)CC([NH])CS | CC(=O)CC([NH-])CS | 150.9 |
| CC(=O)CC(N)C[S] | CC(=O)CC(N)C[S-] | 235.0 |
| [CH2]C(=O)NC(C)N | [CH2-]C(=O)NC(C)N | 161.8 |
| CC(=O)[N]C(C)N | CC(=O)[N-]C(C)N | 269.8 |
| CC(=O)NC(C)[NH] | CC(=O)NC(C)[NH-] | 141.5 |
| [CH2]C(=O)NCC(N)CF | [CH2-]C(=O)NCC(N)CF | 177.1 |
| CC(=O)[N]CC(N)CF | CC(=O)[N-]CC(N)CF | 290.4 |
| CC(=O)NCC([NH])CF | CC(=O)NCC([NH-])CF | 175.1 |
| [CH2]C(=O)NCCN | [CH2-]C(=O)NCCN | 158.6 |
| CC(=O)[N]CCN | CC(=O)[N-]CCN | 266.6 |
| CC(=O)NCC[NH] | CC(=O)NCC[NH-] | 137.2 |